Computed proton affinities of NC(=O)CNCCO (gas phase, 298.15 K, machine-learned potential, ±1.9 kJ/mol)

ion formed: atom, proton affinity (kJ/mol)
- NC(=O)C[NH2+]CCO: N, 959.7
- NC(=[OH+])CNCCO: O, 931.1